# Reaction enthalpies from bond strengths, calculated (isolated molecules, 298.15 K, bond dissociation enthalpies in kJ/mol, from a machine-learned potential, ±2 kJ/mol)

C=C(C=Cc1cccs1)C(=O)O + BrBr -> C=C(Br)C(=O)O + BrC=Cc1cccs1: ΔH 17.7 kJ/mol
  broken: C-C in C=C(C=Cc1cccs1)C(=O)O 490.5, Br-Br in BrBr 192.5
  formed: C-Br in C=C(Br)C(=O)O 328.2, C-Br in BrC=Cc1cccs1 337.1